Calculated enthalpies of homolysis (isolated molecules, 298.15 K, machine-learned potential, ±2 kJ/mol):

[SiH3]CCC1CCC1

| bond | radicals formed | enthalpy of homolysis (kJ/mol) |
| --- | --- | --- |
| C-H | [SiH3]CCC1[CH]CC1 + [H] | 419.7 |
| C-H | [SiH3]CCC1C[CH]C1 + [H] | 418.3 |
| C-H | [SiH3]CC[C]1CCC1 + [H] | 411.4 |
| C-H | [SiH3][CH]CC1CCC1 + [H] | 408.5 |
| C-H | [SiH3]C[CH]C1CCC1 + [H] | 405.4 |
| Si-H | [SiH2]CCC1CCC1 + [H] | 386.8 |
| C-C | [CH2]C[SiH3] + [CH]1CCC1 | 368.3 |
| C-Si | [SiH3] + [CH2]CC1CCC1 | 358.9 |
| C-C | [CH2][SiH3] + [CH2]C1CCC1 | 358.4 |

COC(=O)c1cn[nH]n1

| bond | radicals formed | enthalpy of homolysis (kJ/mol) |
| --- | --- | --- |
| C-H | COC(=O)c1[c]n[nH]n1 + [H] | 507.6 |
| N-H | COC(=O)C1=N[N]N=C1 + [H] | 475.4 |
| C-C | CO[C]=O + [c]1cn[nH]n1 | 469.2 |
| C-O | C[O] + O=[C]c1cn[nH]n1 | 420.8 |
| C-H | [CH2]OC(=O)c1cn[nH]n1 + [H] | 416.0 |
| C-O | [CH3] + [O]C(=O)c1cn[nH]n1 | 372.8 |

CP(C)c1oc(CN)cc1C(F)(F)F

| bond | radicals formed | enthalpy of homolysis (kJ/mol) |
| --- | --- | --- |
| C-H | CP(C)c1oc(CN)[c]c1C(F)(F)F + [H] | 506.8 |
| C-F | CP(C)c1oc(CN)cc1[C](F)F + [F] | 502.9 |
| C-C | CP(C)c1[c]cc(CN)o1 + F[C](F)F | 483.7 |
| C-C | CP(C)c1o[c]cc1C(F)(F)F + [CH2]N | 438.7 |
| N-H | CP(C)c1oc(C[NH])cc1C(F)(F)F + [H] | 423.1 |
| C-H | [CH2]P(C)c1oc(CN)cc1C(F)(F)F + [H] | 413.3 |
| C-P | C[P]C + NCc1cc(C(F)(F)F)[c]o1 | 397.3 |
| C-H | CP(C)c1oc([CH]N)cc1C(F)(F)F + [H] | 334.6 |
| C-N | [CH2]c1cc(C(F)(F)F)c(P(C)C)o1 + [NH2] | 294.4 |
| C-P | [CH3] + C[P]c1oc(CN)cc1C(F)(F)F | 291.9 |

CCN(C=O)COc1ccccc1

| bond | radicals formed | enthalpy of homolysis (kJ/mol) |
| --- | --- | --- |
| C-H | CCN(C=O)COc1cc[c]cc1 + [H] | 475.1 |
| C-H | CCN(C=O)COc1[c]cccc1 + [H] | 473.4 |
| C-H | CCN(C=O)COc1c[c]ccc1 + [H] | 471.0 |
| C-O | CCN(C=O)C[O] + [c]1ccccc1 | 427.7 |
| C-H | [CH2]CN(C=O)COc1ccccc1 + [H] | 426.6 |
| C-N | [CH2]C + O=C[N]COc1ccccc1 | 400.6 |
| C-H | CCN([CH]Oc1ccccc1)C=O + [H] | 397.5 |
| C-H | C[CH]N(C=O)COc1ccccc1 + [H] | 396.4 |
| C-N | CC[N]C=O + [CH2]Oc1ccccc1 | 396.3 |
| C-N | CC[N]COc1ccccc1 + [CH]=O | 396.1 |
| C-H | CCN([C]=O)COc1ccccc1 + [H] | 396.0 |
| C-C | [CH3] + [CH2]N(C=O)COc1ccccc1 | 354.1 |
| C-O | [CH2]N(C=O)CC + [O]c1ccccc1 | 262.6 |

[N-]=[N+]=NC(=O)c1cccc(CO)c1

| bond | radicals formed | enthalpy of homolysis (kJ/mol) |
| --- | --- | --- |
| C-H | [N-]=[N+]=NC(=O)c1[c]ccc(CO)c1 + [H] | 476.2 |
| C-H | [N-]=[N+]=NC(=O)c1[c]c(CO)ccc1 + [H] | 475.3 |
| C-H | [N-]=[N+]=NC(=O)c1cc[c]c(CO)c1 + [H] | 474.4 |
| C-H | [N-]=[N+]=NC(=O)c1c[c]cc(CO)c1 + [H] | 472.9 |
| O-H | [N-]=[N+]=NC(=O)c1cccc(C[O])c1 + [H] | 439.8 |
| C-C | [N-]=[N+]=N[C]=O + OCc1c[c]ccc1 | 437.1 |
| C-C | [N-]=[N+]=NC(=O)c1c[c]ccc1 + [CH2]O | 416.7 |
| C-H | [N-]=[N+]=NC(=O)c1cccc([CH]O)c1 + [H] | 347.2 |
| C-O | [CH2]c1cccc(C(=O)N=[N+]=[N-])c1 + [OH] | 341.6 |
| C-N | [N]=[N+]=[N-] + O=[C]c1cccc(CO)c1 | 331.0 |

CC(C)C1COC(C2CC2)C1

| bond | radicals formed | enthalpy of homolysis (kJ/mol) |
| --- | --- | --- |
| C-H | CC(C)C1COC(C2[CH]C2)C1 + [H] | 455.6 |
| C-H | CC(C)C1COC([C]2CC2)C1 + [H] | 448.0 |
| C-H | [CH2]C(C)C1COC(C2CC2)C1 + [H] | 426.5 |
| C-H | CC(C)C1[CH]C(C2CC2)OC1 + [H] | 412.4 |
| C-H | C[C](C)C1COC(C2CC2)C1 + [H] | 408.2 |
| C-H | CC(C)[C]1COC(C2CC2)C1 + [H] | 405.7 |
| C-C | CC(C)C1C[CH]OC1 + [CH]1CC1 | 395.9 |
| C-H | CC(C)C1[CH]OC(C2CC2)C1 + [H] | 390.3 |
| C-H | CC(C)C1CO[C](C2CC2)C1 + [H] | 382.9 |
| C-C | [CH3] + C[CH]C1COC(C2CC2)C1 | 369.8 |
| C-C | C[CH]C + [CH]1COC(C2CC2)C1 | 359.6 |

O=S(=O)(O)OCCBr

| bond | radicals formed | enthalpy of homolysis (kJ/mol) |
| --- | --- | --- |
| O-H | [O]S(=O)(=O)OCCBr + [H] | 458.4 |
| C-H | O=S(=O)(O)OC[CH]Br + [H] | 413.9 |
| C-H | O=S(=O)(O)O[CH]CBr + [H] | 403.3 |
| O-S | O=[S](=O)OCCBr + [OH] | 389.9 |
| C-C | [CH2]OS(=O)(=O)O + [CH2]Br | 379.7 |
| C-O | [O]S(=O)(=O)O + [CH2]CBr | 363.7 |
| O-S | O=[S](=O)O + [O]CCBr | 350.6 |
| C-Br | [CH2]COS(=O)(=O)O + [Br] | 294.6 |

CC(C)(C)N1CC(Br)CC1=O

| bond | radicals formed | enthalpy of homolysis (kJ/mol) |
| --- | --- | --- |
| C-H | [CH2]C(C)(C)N1CC(Br)CC1=O + [H] | 430.6 |
| C-H | CC(C)(C)N1C[C](Br)CC1=O + [H] | 406.6 |
| C-H | CC(C)(C)N1CC(Br)[CH]C1=O + [H] | 391.7 |
| C-N | C[C](C)C + O=C1CC(Br)C[N]1 | 385.0 |
| C-H | CC(C)(C)N1[CH]C(Br)CC1=O + [H] | 363.1 |
| C-C | [CH3] + C[C](C)N1CC(Br)CC1=O | 349.4 |
| C-Br | CC(C)(C)N1C[CH]CC1=O + [Br] | 287.3 |